Calculated conformers (isolated molecules, atoms numbered as in the SMILES, hydrogens last, from a machine-learned potential, ±0.4 kJ/mol)

CC(C)(C)[C@@H]1C[C@H](C#N)CC[C@H]1S(C)(=O)=O

conformer: shape | relative energy (kJ/mol)
1: C1-C2-C5-C6 70°; C11-C12-S13-C14 -59° | 0.0
2: C1-C2-C5-C6 -168°; C11-C12-S13-C14 -162° | 0.4
3: C1-C2-C5-C6 -151°; C11-C12-S13-C14 -160°; C2 on C5 axial; C8 on C7 axial; S13 on C12 axial | 2.2

C=C/C=C(\C(=O)F)[Si](C)(C)C

1: C1-C2-C3-C4 180°; C3-C4-C5-O6 -2°; C3-C4-Si8-C9 119° | 0.0
2: C1-C2-C3-C4 -39°; C3-C4-C5-O6 131°; C3-C4-Si8-C9 135° | 19.6

NC[C@@H]1CCC(=O)[C@@H](Cc2ccccc2)C1

1: H17-N1-C2-C3 -170°; N1-C2-C3-C4 -172°; C6-C8-C9-C10 -171°; C8-C9-C10-C11 78° | 0.0
2: H17-N1-C2-C3 -167°; N1-C2-C3-C4 67°; C6-C8-C9-C10 -170°; C8-C9-C10-C11 -104° | 2.2
3: H17-N1-C2-C3 -170°; N1-C2-C3-C4 -61°; C6-C8-C9-C10 79°; C8-C9-C10-C11 97° | 3.5
4: H17-N1-C2-C3 -73°; N1-C2-C3-C4 -177°; C6-C8-C9-C10 79°; C8-C9-C10-C11 95° | 3.6
5: H17-N1-C2-C3 54°; N1-C2-C3-C4 -174°; C6-C8-C9-C10 69°; C8-C9-C10-C11 95° | 4.5

CO[C@@]1(NC(=O)N(C(C)C)[C@H]2CNCN2)CC[C@@H](N)C1

1: C1-O2-C3-N4 67°; O2-C3-N4-C5 179°; C3-N4-C5-O6 9°; N4-C5-N7-C8 -15°; C5-N7-C8-C9 109° | 0.0
2: C1-O2-C3-N4 -56°; O2-C3-N4-C5 86°; C3-N4-C5-O6 8°; N4-C5-N7-C8 177°; C5-N7-C8-C9 -61°; hydrogen bond N4-H···N15 1.94 Å | 4.1
3: C1-O2-C3-N4 66°; O2-C3-N4-C5 -180°; C3-N4-C5-O6 8°; N4-C5-N7-C8 -32°; C5-N7-C8-C9 74° | 8.3
4: C1-O2-C3-N4 161°; O2-C3-N4-C5 -63°; C3-N4-C5-O6 -26°; N4-C5-N7-C8 173°; C5-N7-C8-C9 -130°; hydrogen bond N4-H···N13 1.97 Å | 9.1
5: C1-O2-C3-N4 -57°; O2-C3-N4-C5 88°; C3-N4-C5-O6 1°; N4-C5-N7-C8 -36°; C5-N7-C8-C9 79° | 11.3

CNCc1ccc(NO)c([P@@](COC)[C@H](N)Cl)c1C

1: C1-N2-C3-C4 172°; N2-C3-C4-C5 -105°; C6-C7-N8-O9 -14°; C7-N8-O9-H29 117°; C7-C10-P11-C12 -66°; hydrogen bond N8-H···O13 1.84 Å | 0.0
2: C1-N2-C3-C4 -179°; N2-C3-C4-C5 -13°; C6-C7-N8-O9 -8°; C7-N8-O9-H29 118°; C7-C10-P11-C12 -41°; hydrogen bond N8-H···O13 2.01 Å | 16.0
3: C1-N2-C3-C4 79°; N2-C3-C4-C5 15°; C6-C7-N8-O9 -6°; C7-N8-O9-H29 117°; C7-C10-P11-C12 -43°; hydrogen bond N8-H···O13 2.01 Å | 17.3
4: C1-N2-C3-C4 -81°; N2-C3-C4-C5 -12°; C6-C7-N8-O9 57°; C7-N8-O9-H29 88°; C7-C10-P11-C12 -60° | 23.1
5: C1-N2-C3-C4 63°; N2-C3-C4-C5 -97°; C6-C7-N8-O9 -29°; C7-N8-O9-H29 123°; C7-C10-P11-C12 123° | 23.5

COc1ccc([C@@H]2N[C@@H]2c2ccc(N)cc2)cc1

1: C1-O2-C3-C4 2°; C5-C6-C7-N8 6°; N8-C9-C10-C11 26°; C12-C13-N14-H29 27° | 0.0
2: C1-O2-C3-C4 179°; C5-C6-C7-N8 159°; N8-C9-C10-C11 174°; C12-C13-N14-H29 -28° | 0.3
3: C1-O2-C3-C4 179°; C5-C6-C7-N8 6°; N8-C9-C10-C11 -153°; C12-C13-N14-H29 156° | 0.4
4: C1-O2-C3-C4 179°; C5-C6-C7-N8 -43°; N8-C9-C10-C11 153°; C12-C13-N14-H29 -156° | 8.6
5: C1-O2-C3-C4 1°; C5-C6-C7-N8 -42°; N8-C9-C10-C11 -26°; C12-C13-N14-H29 -28° | 8.9